Tautomeric equilibria (calculated, gas phase, 298.15 K, machine-learned potential, ±0.4 kcal/mol)

tautomer A	tautomer B	ΔH (A to B) (kcal/mol)	ΔG (A to B) (kcal/mol)	B at equilibrium (%)
OC(C=S)NC[SiH3]	O=C(CS)NC[SiH3]	-29.3	-29.7	>99
OC(=CS)NC[SiH3]	O=C(CS)NC[SiH3]	-20.0	-20.3	>99
OC(CS)=NC[SiH3]	O=C(CS)NC[SiH3]	-12.4	-12.9	>99
OC(C=S)NCc1ccccc1	O=C(CS)NCc1ccccc1	-29.3	-30.5	>99
OC(=CS)NCc1ccccc1	O=C(CS)NCc1ccccc1	-19.1	-19.5	>99
OC(CS)=NCc1ccccc1	O=C(CS)NCc1ccccc1	-15.0	-15.1	>99
[O-][N+](O)=CC(O)=NCBr	O=C(C[N+](=O)[O-])NCBr	-20.4	-20.8	>99
O=[N+]([O-])C=C(O)NCBr	O=C(C[N+](=O)[O-])NCBr	-8.4	-9.3	>99
[O-][N+](O)=C=C(O)NCBr	O=C(C[N+](=O)[O-])NCBr	-45.8	-46.7	>99
O=[N+]([O-])CC(O)=NCBr	O=C(C[N+](=O)[O-])NCBr	-14.0	-14.4	>99
O=C(C=[N+]([O-])O)NCC1CC1	O=C(C[N+](=O)[O-])NCC1CC1	-7.7	-7.7	>99
O=[N+]([O-])C=C(O)NCC1CC1	O=C(C[N+](=O)[O-])NCC1CC1	-8.1	-8.8	>99
[O-][N+](O)=CC(O)=NCC1CC1	O=C(C[N+](=O)[O-])NCC1CC1	-20.2	-20.6	>99
[O-][N+](O)=C=C(O)NCC1CC1	O=C(C[N+](=O)[O-])NCC1CC1	-45.6	-46.3	>99
O=[N+]([O-])C=C(O)NCCl	O=C(C[N+](=O)[O-])NCCl	-8.4	-9.4	>99
[O-][N+](O)=C=C(O)NCCl	O=C(C[N+](=O)[O-])NCCl	-45.8	-46.6	>99
O=C(C=[N+]([O-])O)NCCl	O=C(C[N+](=O)[O-])NCCl	-6.3	-7.2	>99
O=[N+]([O-])CC(O)=NCCl	O=C(C[N+](=O)[O-])NCCl	-14.7	-15.0	>99
O=C(C=[N+]([O-])O)NCF	O=C(C[N+](=O)[O-])NCF	-7.1	-7.4	>99
O=[N+]([O-])C=C(O)NCF	O=C(C[N+](=O)[O-])NCF	-8.2	-9.2	>99
[O-][N+](O)=C=C(O)NCF	O=C(C[N+](=O)[O-])NCF	-54.6	-54.7	>99
O=[N+]([O-])CC(O)=NCF	O=C(C[N+](=O)[O-])NCF	-13.1	-13.2	>99
O=C(C=[N+]([O-])O)NCS	O=C(C[N+](=O)[O-])NCS	-6.4	-7.1	>99
O=[N+]([O-])C=C(O)NCS	O=C(C[N+](=O)[O-])NCS	-9.3	-10.0	>99
[O-][N+](O)=C=C(O)NCS	O=C(C[N+](=O)[O-])NCS	-51.6	-51.7	>99
O=[N+]([O-])CC(O)=NCS	O=C(C[N+](=O)[O-])NCS	-14.2	-14.5	>99
O=C(C=[N+]([O-])O)NC=[N+]([O-])O	O=C(C[N+](=O)[O-])NC[N+](=O)[O-]	-16.2	-16.8	>99
O=[N+]([O-])CN=C(O)C[N+](=O)[O-]	O=C(C[N+](=O)[O-])NC[N+](=O)[O-]	-14.2	-14.7	>99
O=[N+]([O-])C=C(O)NC=[N+]([O-])O	O=C(C[N+](=O)[O-])NC[N+](=O)[O-]	-20.5	-20.9	>99
O=[N+]([O-])C=C(O)NC[N+](=O)[O-]	O=C(C[N+](=O)[O-])NC[N+](=O)[O-]	-10.2	-11.1	>99